Computed reaction enthalpies from bond strengths (gas phase, 298.15 K, bond dissociation enthalpies in kJ/mol, ±2 kJ/mol)

CCNC(=O)C(C)CC + methane, C -> CCC(C)C(=O)NC + ethane, CC; broken N-C in CCNC(=O)C(C)CC 402.0, C-H in methane, C 438.0; formed N-C in CCC(C)C(=O)NC 397.3, C-H in ethane, CC 422.8; ΔH 840.0 - 820.1 = 19.9 kJ/mol

CNC(=O)CCC1CC1 + chloromethane, CCl -> methane, C + CNC(=O)CCC1CC1Cl; broken H-C in CNC(=O)CCC1CC1 455.2, C-Cl in chloromethane, CCl 349.7; formed H-C in methane, C 438.0, C-Cl in CNC(=O)CCC1CC1Cl 391.5; ΔH 804.9 - 829.5 = -24.6 kJ/mol